Geometry of CS(=O)(=O)[C@@H]1C[C@@H]1/C=C\c1ccc(F)cc1, C12H13FO2S, calculated (gas phase, Å, at the energy minimum):

29
C12H13FO2S
O -0.102 -0.951 -4.447
F -2.953 1.617 4.130
H 0.416 1.544 -0.466
H 2.574 0.705 -2.516
C -1.150 0.362 1.270
H 1.689 2.310 -2.474
H 2.373 -0.834 -0.612
H -1.315 0.188 0.216
H -3.125 1.177 1.596
C -0.782 0.734 4.005
C 1.177 -0.585 1.076
H -0.717 -3.004 -2.578
H 1.161 -0.103 3.695
C -1.968 1.090 3.388
C -2.176 0.907 2.033
S 0.431 -1.069 -3.122
C 1.552 -0.282 -0.176
C 0.073 0.006 1.849
C 1.688 1.258 -2.239
H -0.367 -2.024 -1.122
C 0.229 0.185 3.227
H 1.763 -1.331 1.601
H -0.664 0.884 5.067
C -0.712 -2.002 -2.153
O 1.738 -1.627 -2.920
H -0.492 1.081 -2.688
H -1.697 -1.552 -2.239
C 0.387 0.527 -2.392
C 0.969 0.790 -1.009

Rotational constants (GHz): 1.158, 0.208, 0.198